## Conformers, computed (isolated molecules, atoms numbered as in the SMILES, hydrogens last, ±0.1 kcal/mol)

### CCC(=O)OC(=O)Cc1ccco1

conformer: shape | energy above the lowest (kcal/mol)
1: C1-C2-C3-O4 -1°; C2-C3-O5-C6 162°; C3-O5-C6-O7 137°; O5-C6-C8-C9 -35°; C6-C8-C9-C10 111° | 0.00
2: C1-C2-C3-O4 -2°; C2-C3-O5-C6 167°; C3-O5-C6-O7 131°; O5-C6-C8-C9 -47°; C6-C8-C9-C10 -96° | 1.06
3: C1-C2-C3-O4 125°; C2-C3-O5-C6 -165°; C3-O5-C6-O7 -135°; O5-C6-C8-C9 35°; C6-C8-C9-C10 -110° | 1.08
4: C1-C2-C3-O4 -17°; C2-C3-O5-C6 38°; C3-O5-C6-O7 17°; O5-C6-C8-C9 55°; C6-C8-C9-C10 -121° | 2.04
5: C1-C2-C3-O4 13°; C2-C3-O5-C6 -49°; C3-O5-C6-O7 -16°; O5-C6-C8-C9 -85°; C6-C8-C9-C10 -105° | 2.53

### CCC(=O)OC(C)=O

1: C1-C2-C3-O4 4°; C2-C3-O5-C6 172°; C3-O5-C6-C7 -34° | 0.00
2: C1-C2-C3-O4 -16°; C2-C3-O5-C6 39°; C3-O5-C6-C7 -172° | 0.26
3: C1-C2-C3-O4 -50°; C2-C3-O5-C6 -61°; C3-O5-C6-C7 176° | 0.44
4: C1-C2-C3-O4 -131°; C2-C3-O5-C6 51°; C3-O5-C6-C7 -173° | 0.77
5: C1-C2-C3-O4 -110°; C2-C3-O5-C6 174°; C3-O5-C6-C7 -40° | 0.82

### CCCC(=O)OC(=O)CC(=O)OC

1: C1-C2-C3-C4 70°; C2-C3-C4-O5 7°; C3-C4-O6-C7 158°; C4-O6-C7-O8 159°; O6-C7-C9-C10 -46° | 0.00
2: C1-C2-C3-C4 69°; C2-C3-C4-O5 -93°; C3-C4-O6-C7 -166°; C4-O6-C7-O8 -162°; O6-C7-C9-C10 51° | 0.64
3: C1-C2-C3-C4 68°; C2-C3-C4-O5 24°; C3-C4-O6-C7 -40°; C4-O6-C7-O8 -21°; O6-C7-C9-C10 -75° | 0.82
4: C1-C2-C3-C4 179°; C2-C3-C4-O5 -117°; C3-C4-O6-C7 160°; C4-O6-C7-O8 160°; O6-C7-C9-C10 -44° | 1.06
5: C1-C2-C3-C4 -56°; C2-C3-C4-O5 127°; C3-C4-O6-C7 -47°; C4-O6-C7-O8 -7°; O6-C7-C9-C10 -68° | 1.22

### CCCC(=O)OC(=O)CC(C)=O

1: C1-C2-C3-C4 -70°; C2-C3-C4-O5 -8°; C3-C4-O6-C7 -158°; C4-O6-C7-O8 -164°; O6-C7-C9-C10 46° | 0.00
2: C1-C2-C3-C4 -70°; C2-C3-C4-O5 -14°; C3-C4-O6-C7 158°; C4-O6-C7-O8 165°; O6-C7-C9-C10 -47° | 0.05
3: C1-C2-C3-C4 70°; C2-C3-C4-O5 15°; C3-C4-O6-C7 -156°; C4-O6-C7-O8 -164°; O6-C7-C9-C10 47° | 0.05
4: C1-C2-C3-C4 178°; C2-C3-C4-O5 -6°; C3-C4-O6-C7 157°; C4-O6-C7-O8 164°; O6-C7-C9-C10 -46° | 0.09
5: C1-C2-C3-C4 -179°; C2-C3-C4-O5 104°; C3-C4-O6-C7 163°; C4-O6-C7-O8 166°; O6-C7-C9-C10 -50° | 0.27

### CCCC(=O)OC(=O)C[C@H]1CO1

1: C1-C2-C3-C4 179°; C2-C3-C4-O5 -2°; C3-C4-O6-C7 -176°; C4-O6-C7-O8 -121°; O6-C7-C9-C10 -148° | 0.00
2: C1-C2-C3-C4 68°; C2-C3-C4-O5 24°; C3-C4-O6-C7 -44°; C4-O6-C7-O8 -14°; O6-C7-C9-C10 -48° | 0.07
3: C1-C2-C3-C4 179°; C2-C3-C4-O5 -2°; C3-C4-O6-C7 -171°; C4-O6-C7-O8 -144°; O6-C7-C9-C10 148° | 0.17
4: C1-C2-C3-C4 -180°; C2-C3-C4-O5 18°; C3-C4-O6-C7 -43°; C4-O6-C7-O8 -15°; O6-C7-C9-C10 -49° | 0.26
5: C1-C2-C3-C4 -69°; C2-C3-C4-O5 -17°; C3-C4-O6-C7 169°; C4-O6-C7-O8 141°; O6-C7-C9-C10 -157° | 0.39

### CCCC(=O)OC(=O)CCCO

1: C1-C2-C3-C4 59°; C2-C3-C4-O5 -123°; C3-C4-O6-C7 -177°; C4-O6-C7-O8 -113°; O6-C7-C9-C10 -155°; hydrogen bond O12-H···O5 2.02 Å | 0.00
2: C1-C2-C3-C4 -68°; C2-C3-C4-O5 -23°; C3-C4-O6-C7 48°; C4-O6-C7-O8 7°; O6-C7-C9-C10 -91°; hydrogen bond O12-H···O8 2.22 Å | 2.30
3: C1-C2-C3-C4 71°; C2-C3-C4-O5 8°; C3-C4-O6-C7 153°; C4-O6-C7-O8 -31°; O6-C7-C9-C10 172° | 2.58
4: C1-C2-C3-C4 59°; C2-C3-C4-O5 -118°; C3-C4-O6-C7 172°; C4-O6-C7-O8 143°; O6-C7-C9-C10 -156° | 2.71
5: C1-C2-C3-C4 -70°; C2-C3-C4-O5 -16°; C3-C4-O6-C7 -178°; C4-O6-C7-O8 -122°; O6-C7-C9-C10 -137° | 2.90